# Calculated bonds broken and formed (isolated molecules, 298.15 K, bond dissociation enthalpies in kJ/mol, ±2 kJ/mol)

Cc1cncc(N(C)C)c1 + hydrogen, [H][H] → dimethylamine, CNC + 3-methylpyridine, Cc1cccnc1; broken N-C in Cc1cncc(N(C)C)c1 394.8, H-H in hydrogen, [H][H] 435.4; formed N-H in dimethylamine, CNC 392.6, C-H in 3-methylpyridine, Cc1cccnc1 471.9; ΔH 830.2 - 864.5 = -34.3 kJ/mol